Conformers of CO[C@@](O)(CC=O)[Si](C)(C)C, computed (gas phase, atoms numbered as in the SMILES, hydrogens last, ±0.1 kcal/mol)

| conformer | shape | relative energy (kcal/mol) |
| --- | --- | --- |
| 1 | C1-O2-C3-O4 60°; O2-C3-O4-H15 73°; O2-C3-C5-C6 -54°; C3-C5-C6-O7 -64°; O2-C3-Si8-C9 -42°; hydrogen bond O4-H···O7 2.01 Å | 0.00 |
| 2 | C1-O2-C3-O4 63°; O2-C3-O4-H15 63°; O2-C3-C5-C6 61°; C3-C5-C6-O7 116°; O2-C3-Si8-C9 -160° | 1.41 |
| 3 | C1-O2-C3-O4 -63°; O2-C3-O4-H15 -63°; O2-C3-C5-C6 175°; C3-C5-C6-O7 -118°; O2-C3-Si8-C9 169° | 1.53 |
| 4 | C1-O2-C3-O4 -65°; O2-C3-O4-H15 -60°; O2-C3-C5-C6 -79°; C3-C5-C6-O7 130°; O2-C3-Si8-C9 -179° | 2.41 |
| 5 | C1-O2-C3-O4 -52°; O2-C3-O4-H15 163°; O2-C3-C5-C6 -173°; C3-C5-C6-O7 29°; O2-C3-Si8-C9 -179°; hydrogen bond O4-H···O7 1.93 Å | 2.67 |